Computed conformers (isolated molecules, atoms numbered as in the SMILES, hydrogens last, ±0.4 kJ/mol)

**N#C[C@@H]1C[C@H](S)CC[C@@H]1Cl**

conformer: shape, energy above the lowest (kJ/mol)
1: C4-C5-S6-H15 -64°; C2 on C3 equatorial; S6 on C5 equatorial; Cl10 on C9 axial, 0.00
2: C4-C5-S6-H15 177°; C2 on C3 equatorial; S6 on C5 equatorial; Cl10 on C9 axial, 2.75
3: C4-C5-S6-H15 -60°; C2 on C3 axial; S6 on C5 axial; Cl10 on C9 equatorial, 9.04
4: C4-C5-S6-H15 41°; C2 on C3 axial; S6 on C5 axial; Cl10 on C9 equatorial, 14.61
5: C4-C5-S6-H15 171°, 29.79

**N#C[C@@H]1C[C@H](S)CC[C@H]1Cl**

1: C4-C5-S6-H15 -63°; C2 on C3 equatorial; S6 on C5 equatorial; Cl10 on C9 equatorial, 0.00
2: C4-C5-S6-H15 178°; C2 on C3 equatorial; S6 on C5 equatorial; Cl10 on C9 equatorial, 1.62
3: C4-C5-S6-H15 -61°; C2 on C3 axial; S6 on C5 axial; Cl10 on C9 axial, 5.95
4: C4-C5-S6-H15 45°; C2 on C3 axial; S6 on C5 axial; Cl10 on C9 axial, 9.28
5: C4-C5-S6-H15 69°, 23.75

**OB(O)c1nsnc1/C=C\c1nccc2cnc3sncc3c12**

1: H24-O1-B2-O3 -179°; O1-B2-O3-H25 2°; O1-B2-C4-N5 -2°; N7-C8-C9-C10 -40°; C9-C10-C11-N12 126°, 0.00
2: H24-O1-B2-O3 -179°; O1-B2-O3-H25 0°; O1-B2-C4-N5 -2°; N7-C8-C9-C10 18°; C9-C10-C11-N12 72°, 6.27
3: H24-O1-B2-O3 0°; O1-B2-O3-H25 -179°; O1-B2-C4-N5 178°; N7-C8-C9-C10 28°; C9-C10-C11-N12 60°, 6.56
4: H24-O1-B2-O3 -1°; O1-B2-O3-H25 -176°; O1-B2-C4-N5 160°; N7-C8-C9-C10 135°; C9-C10-C11-N12 133°, 10.65
5: H24-O1-B2-O3 -1°; O1-B2-O3-H25 0°; O1-B2-C4-N5 173°; N7-C8-C9-C10 36°; C9-C10-C11-N12 57°, 34.93

**CC(=O)[C@@H]1CCC=C[C@@H]1[Si](C)(C)C**

1: C1-C2-C4-C5 -157°; C8-C9-Si10-C11 162°, 0.00
2: C1-C2-C4-C5 -78°; C8-C9-Si10-C11 -35°, 8.13
3: C1-C2-C4-C5 10°; C8-C9-Si10-C11 53°, 9.16
4: C1-C2-C4-C5 54°; C8-C9-Si10-C11 176°, 13.84

**CC(=O)[C@@H]1CCC=C[C@H]1[Si](C)(C)C**

1: C1-C2-C4-C5 -85°; C8-C9-Si10-C11 55°, 0.00
2: C1-C2-C4-C5 -53°; C8-C9-Si10-C11 67°, 4.47
3: C1-C2-C4-C5 -160°; C8-C9-Si10-C11 72°, 7.83
4: C1-C2-C4-C5 124°; C8-C9-Si10-C11 -171°, 8.41

**FCBOC(F)(F)F**

1: F1-C2-B3-O4 0°; C2-B3-O4-C5 179°; B3-O4-C5-F6 180°, 0.00
2: F1-C2-B3-O4 -179°; C2-B3-O4-C5 180°; B3-O4-C5-F6 -61°, 0.65